One bond to hydrogen stretched or pressed: calculated positions (Å) and forces (kJ/mol/Å, ±0.9); atoms in the order of the SMILES, hydrogens last

molecule                        bond    relaxed length (Å)  length (Å)  force on H, away from its neighbour (kJ/mol/Å)  energy above the relaxed shape (kJ/mol)
F[C@@H]1C[C@@H]1/C=C/Cl         C2–H8   1.079               0.993       375.0                                           14.9
C#CC[C@@H]1C(=O)N[C@@H]1C(C)=O  C1–H12  1.061               0.933       719.4                                           40.7

F[C@@H]1C[C@@H]1/C=C/Cl

F1: at (1.524, 1.207, -0.121); force (3.2, 4.0, 8.0)
C2: at (0.777, 0.541, -1.052); force (-201.6, 75.8, 293.8)
C3: at (-0.654, 0.923, -1.178); force (-0.5, -3.9, 3.0)
C4: at (-0.260, -0.431, -0.595); force (-4.5, 4.2, 1.0)
C5: at (-0.536, -0.712, 0.833); force (0.4, 0.3, -1.4)
C6: at (0.395, -0.707, 1.781); force (1.2, 0.4, 0.8)
Cl7: at (0.021, -1.056, 3.430); force (0.1, 0.2, -0.3)
H8: at (1.314, 0.332, -1.861); force (202.7, -79.4, -305.4)
H9: at (-1.100, 0.970, -2.159); force (0.1, -0.1, -0.7)
H10: at (-1.000, 1.651, -0.461); force (0.0, -0.2, 0.8)
H11: at (-0.404, -1.276, -1.256); force (0.6, -0.4, 0.1)
H12: at (-1.558, -0.950, 1.099); force (-0.9, -0.6, 0.3)
H13: at (1.434, -0.475, 1.610); force (-0.8, -0.4, 0.1)

C#CC[C@@H]1C(=O)N[C@@H]1C(C)=O

C1: at (0.671, 1.165, 2.883); force (-487.0, -137.3, -537.2)
C2: at (-0.139, 0.938, 2.018); force (13.7, 2.8, 14.3)
C3: at (-1.106, 0.678, 0.954); force (-2.7, 0.1, -1.7)
C4: at (-0.577, 1.026, -0.430); force (-1.3, 0.3, 0.8)
C5: at (-1.606, 0.801, -1.552); force (1.3, 0.7, 0.5)
O6: at (-2.744, 1.135, -1.730); force (1.0, -0.7, 0.0)
N7: at (-0.726, 0.026, -2.267); force (-0.7, -2.4, -1.1)
C8: at (0.295, -0.006, -1.227); force (-1.5, 0.6, -1.6)
C9: at (0.473, -1.357, -0.561); force (-2.0, -3.4, -1.1)
C10: at (1.689, -1.514, 0.305); force (0.1, -1.0, 0.2)
O11: at (-0.326, -2.248, -0.748); force (2.3, 3.5, 1.0)
H12: at (1.286, 1.339, 3.563); force (474.2, 134.5, 524.0)
H13: at (-1.999, 1.283, 1.122); force (1.0, 0.0, 0.4)
H14: at (-1.429, -0.364, 0.986); force (0.4, -0.1, 0.4)
H15: at (-0.151, 2.027, -0.441); force (0.2, 1.1, -0.1)
H16: at (-0.948, -0.697, -2.933); force (0.4, 1.6, 0.6)
H17: at (1.262, 0.386, -1.546); force (0.0, -0.5, 0.5)
H18: at (2.572, -1.557, -0.336); force (0.0, 0.2, 0.6)
H19: at (1.803, -0.656, 0.967); force (0.0, -0.2, -0.1)
H20: at (1.616, -2.430, 0.882); force (0.4, 0.2, -0.4)